Isomers (calculated, gas phase, 298.15 K)

C12H11F3O2 (±0.3 kcal/mol):

isomer,relative enthalpy (kcal/mol)
COC(=O)c1cccc(/C=C\CC(F)(F)F)c1,1.5
COC(=O)c1cccc(/C=C/CC(F)(F)F)c1,0.0

C15H22OS (±0.3 kcal/mol):

isomer,relative enthalpy (kcal/mol)
CC(C)(C)c1ccc(/C=C/[C@H]2CCCOC2)s1,0.0
CC(C)(C)c1ccc(/C=C\[C@H]2CCCOC2)s1,0.8

C7H9NO (±0.19 kcal/mol):

isomer,relative enthalpy (kcal/mol)
C#C[C@H]1CC[C@H](N)C1=O,0.0
C#C[C@H]1CC[C@@H](N)C1=O,0.6

C7H12O3S (±0.5 kcal/mol):

isomer,relative enthalpy (kcal/mol)
COCC=C=CCS(C)(=O)=O,42.4
CC(=O)C/C(C)=C\S(C)(=O)=O,0.0
COCCC=C=CS(C)(=O)=O,44.1
CS(=O)(=O)C/C(O)=C/C1CC1,18.0
CC(=O)C/C=C(\O)C[S@](C)=O,7.0